**Calculated enthalpies of isomers (gas phase, 298.15 K)**

C14H24 (±3 kJ/mol):

isomer,relative enthalpy (kJ/mol)
C1CC[C@]23CCCC[C@@H]2CCC[C@@H]3C1,25.8
C1CC[C@H]2C[C@@H]3CCCC[C@H]3[C@@H]2CC1,53.4
C1CCC[C@H]2[C@H](CC1)CC[C@@H]1CC[C@@H]12,162.6
C1CC[C@H]2C[C@H]3CCCC[C@@H]3C[C@@H]2C1,0.0
C1CC[C@H]2CCC[C@@]23CCCC[C@H]3C1,70.3
CC[C@H]1CC[C@H](C2CC2)[C@@H](C2CC2)C1,226.5

C6H6O2 (±0.8 kJ/mol):

isomer,relative enthalpy (kJ/mol)
C#C/C=C(\C)C(=O)O,0.0
C#C/C=C(/C)C(=O)O,15.9

C8H8S (±0.8 kJ/mol):

isomer,relative enthalpy (kJ/mol)
S[C@H]1C=CC2=CC=C[C@@H]21,1.2
S[C@H]1C=CC2=CC=C[C@H]21,0.0

C10H10N2O (±2 kJ/mol):

isomer,relative enthalpy (kJ/mol)
CCc1ccnc(-c2ccco2)n1,102.4
NCc1ccc2ccc(O)nc2c1,0.0
CC(=O)c1ccc(CN)c(C#N)c1,67.1
C1=CN(Oc2ccccc2)C=CN1,328.8

C10H11NO2 (±1 kJ/mol):

isomer,relative enthalpy (kJ/mol)
COC(=O)/C=C/c1cccc(N)c1,0.0
COC(=O)/C=C\c1cccc(N)c1,20.4

C7H10O5 (±0.9 kJ/mol):

isomer,relative enthalpy (kJ/mol)
O=C(OC[C@H]1CO1)OC[C@@H]1CO1,1.4
O=C(OC[C@H]1CO1)OC[C@H]1CO1,0.0

C4H3F3N2O (±1.9 kJ/mol):

isomer,relative enthalpy (kJ/mol)
FC(F)(F)Oc1ncc[nH]1,11.9
FC(F)(F)Oc1cn[nH]c1,76.8
Oc1[nH]cnc1C(F)(F)F,0.0

C10H19NS (±0.9 kJ/mol):

isomer,relative enthalpy (kJ/mol)
C1CC[C@H]2NCSCCC[C@H]2C1,20.0
C1CC[C@H]2NCSCCC[C@@H]2C1,0.0